Electron affinities of radicals, computed (isolated molecules, 298.15 K, from a machine-learned potential, ±0.5 kcal/mol)

{"radical": "[NH]Cc1cccc(OCCO)c1", "anion": "[NH-]Cc1cccc(OCCO)c1", "electron_affinity_kcal_per_mol": 27.8}
{"radical": "NCc1cccc(OCC[O])c1", "anion": "NCc1cccc(OCC[O-])c1", "electron_affinity_kcal_per_mol": 54.4}
{"radical": "[CH2]C(=O)NCSCC(=O)O", "anion": "[CH2-]C(=O)NCSCC(=O)O", "electron_affinity_kcal_per_mol": 56.0}
{"radical": "CC(=O)[N]CSCC(=O)O", "anion": "CC(=O)[N-]CSCC(=O)O", "electron_affinity_kcal_per_mol": 73.6}
{"radical": "CC(=O)NCS[CH]C(=O)O", "anion": "CC(=O)NCS[CH-]C(=O)O", "electron_affinity_kcal_per_mol": 55.4}
{"radical": "CC(=O)NCSCC([O])=O", "anion": "CC(=O)NCSCC(=O)[O-]", "electron_affinity_kcal_per_mol": 98.1}
{"radical": "[N-]=[N+]=NC=C[O]", "anion": "[N-]=[N+]=NC=C[O-]", "electron_affinity_kcal_per_mol": 43.6}
{"radical": "CCCOC(=O)[CH]C(C)=O", "anion": "CCCOC(=O)[CH-]C(C)=O", "electron_affinity_kcal_per_mol": 63.8}
{"radical": "[CH2]C(=O)CC(=O)OCCC", "anion": "[CH2-]C(=O)CC(=O)OCCC", "electron_affinity_kcal_per_mol": 51.1}